Geometry of C=Cc1ccc2cccc(SC)c2c1, C13H12S, calculated (isolated molecules, Å, at the energy minimum)

Rotational constants (GHz): 0.897, 0.490, 0.332

26
C=Cc1ccc2cccc(SC)c2c1 C13H12S
S 1.256 -0.676 2.774
H -0.180 1.997 -2.634
C -0.625 -0.049 -2.253
H 0.971 3.476 -1.061
H -0.863 -3.225 -0.907
C 0.556 0.347 0.267
C 1.617 2.882 0.886
H -1.930 -2.115 -3.559
H 0.136 -1.740 0.590
H -2.043 -3.835 -2.913
C 1.668 1.837 1.831
C 1.026 2.677 -0.334
H 2.115 2.005 2.801
H -0.785 0.205 3.711
C -1.707 -2.819 -2.771
H -1.122 -1.019 2.462
H -0.536 -1.517 4.061
H 2.037 3.846 1.135
C 0.045 -0.918 -0.109
C -0.540 -1.132 -1.338
C -1.049 -2.468 -1.662
C 0.484 1.414 -0.666
C -0.475 -0.749 3.294
C 1.147 0.595 1.544
C -0.124 1.179 -1.927
H -1.078 -0.199 -3.223